## Reaction energies (calculated, gas phase, 298.15 K, ±2 kJ/mol)

reaction	type	reaction enthalpy (kJ/mol)
NCCC([SiH3])CO = C=C([SiH3])CCN + water, O	loss of water	30.4
NCCC([SiH3])CO = NCCC([SiH3])C=O + hydrogen, [H][H]	loss of hydrogen from the alcohol	62.7
NCCC([SiH3])CO + chlorine, ClCl = NCCC([SiH3])(Cl)CO + hydrogen chloride, Cl	chlorination of a saturated carbon	-128.0
NCCC([SiH3])CO + chlorine, ClCl = NC(Cl)CC([SiH3])CO + hydrogen chloride, Cl	chlorination of a saturated carbon	-151.1